Calculated bond dissociation enthalpies (gas phase, 298.15 K, ±2 kJ/mol)

CC1NCCCCCO1:

bond: radicals formed | bond dissociation enthalpy (kJ/mol)
- C-C: [CH3] + [CH]1NCCCCCO1 | 358.1
- C-H: [CH2]C1NCCCCCO1 + [H] | 425.6
- C-H: C[C]1NCCCCCO1 + [H] | 384.4
- N-H: CC1[N]CCCCCO1 + [H] | 390.1
- C-H: CC1N[CH]CCCCO1 + [H] | 382.1
- C-H: CC1NC[CH]CCCO1 + [H] | 399.9
- C-H: CC1NCC[CH]CCO1 + [H] | 397.2
- C-H: CC1NCCC[CH]CO1 + [H] | 405.3
- C-H: CC1NCCCC[CH]O1 + [H] | 394.3

CC1OCC1[Si](C)(C)C:

- C-C: [CH3] + C[Si](C)(C)C1[CH]OC1 | 366.4
- C-Si: CC1[CH]CO1 + C[Si](C)C | 382.5
- C-Si: CC1OCC1[Si](C)C + [CH3] | 388.0
- C-H: [CH2]C1OCC1[Si](C)(C)C + [H] | 425.2
- C-H: C[C]1OCC1[Si](C)(C)C + [H] | 389.5
- C-H: CC1O[CH]C1[Si](C)(C)C + [H] | 392.4
- C-H: CC1OC[C]1[Si](C)(C)C + [H] | 401.5
- C-H: [CH2][Si](C)(C)C1COC1C + [H] | 423.3

CC1OCCC1(C)C#N:

- C-C: [CH3] + CC1(C#N)[CH]OCC1 | 362.9
- C-C: CC1OCC[C]1C#N + [CH3] | 338.5
- C-C: C[C]1CCOC1C + [C]#N | 490.8
- C-H: [CH2]C1OCCC1(C)C#N + [H] | 430.6
- C-H: C[C]1OCCC1(C)C#N + [H] | 386.5
- C-H: CC1O[CH]CC1(C)C#N + [H] | 394.3
- C-H: CC1OC[CH]C1(C)C#N + [H] | 415.7
- C-H: [CH2]C1(C#N)CCOC1C + [H] | 428.4

CC1OCCCCC1Cl:

- C-C: [CH3] + ClC1[CH]OCCCC1 | 350.5
- C-Cl: CC1[CH]CCCCO1 + [Cl] | 344.9
- C-H: [CH2]C1OCCCCC1Cl + [H] | 427.5
- C-H: C[C]1OCCCCC1Cl + [H] | 379.6
- C-H: CC1O[CH]CCCC1Cl + [H] | 396.7
- C-H: CC1OC[CH]CCC1Cl + [H] | 405.7
- C-H: CC1OCC[CH]CC1Cl + [H] | 404.5
- C-H: CC1OCCC[CH]C1Cl + [H] | 400.7
- C-H: CC1OCCCC[C]1Cl + [H] | 396.9